Computed conformers (gas phase, atoms numbered as in the SMILES, hydrogens last, ±0.4 kJ/mol)

C=CC/C=N\OC(=O)CC1CCC1:

conformer,shape,relative energy (kJ/mol)
1,C1-C2-C3-C4 117°; C2-C3-C4-N5 81°; C4-N5-O6-C7 178°; N5-O6-C7-O8 180°; O6-C7-C9-C10 180°,0.00
2,C1-C2-C3-C4 -117°; C2-C3-C4-N5 -82°; C4-N5-O6-C7 -177°; N5-O6-C7-O8 -179°; O6-C7-C9-C10 176°,0.04
3,C1-C2-C3-C4 13°; C2-C3-C4-N5 -99°; C4-N5-O6-C7 -179°; N5-O6-C7-O8 179°; O6-C7-C9-C10 -178°,2.03
4,C1-C2-C3-C4 117°; C2-C3-C4-N5 82°; C4-N5-O6-C7 178°; N5-O6-C7-O8 177°; O6-C7-C9-C10 -77°,2.46
5,C1-C2-C3-C4 -12°; C2-C3-C4-N5 91°; C4-N5-O6-C7 178°; N5-O6-C7-O8 1°; O6-C7-C9-C10 -176°,3.22

C=CC/C=N/OC(=O)CC=C:

conformer,shape,relative energy (kJ/mol)
1,C1-C2-C3-C4 116°; C2-C3-C4-N5 117°; C4-N5-O6-C7 177°; N5-O6-C7-O8 -3°; O6-C7-C9-C10 164°,0.00
2,C1-C2-C3-C4 -115°; C2-C3-C4-N5 -114°; C4-N5-O6-C7 -174°; N5-O6-C7-O8 1°; O6-C7-C9-C10 168°,0.21
3,C1-C2-C3-C4 -117°; C2-C3-C4-N5 -114°; C4-N5-O6-C7 -179°; N5-O6-C7-O8 -178°; O6-C7-C9-C10 175°,0.62
4,C1-C2-C3-C4 -14°; C2-C3-C4-N5 116°; C4-N5-O6-C7 178°; N5-O6-C7-O8 178°; O6-C7-C9-C10 -176°,1.37
5,C1-C2-C3-C4 -14°; C2-C3-C4-N5 119°; C4-N5-O6-C7 180°; N5-O6-C7-O8 -1°; O6-C7-C9-C10 166°,1.51

C=CC/C=N\OC(=O)CC=C:

conformer,shape,relative energy (kJ/mol)
1,C1-C2-C3-C4 -116°; C2-C3-C4-N5 -81°; C4-N5-O6-C7 -178°; N5-O6-C7-O8 -178°; O6-C7-C9-C10 176°,0.00
2,C1-C2-C3-C4 -113°; C2-C3-C4-N5 -119°; C4-N5-O6-C7 -177°; N5-O6-C7-O8 -178°; O6-C7-C9-C10 177°,1.58
3,C1-C2-C3-C4 11°; C2-C3-C4-N5 -99°; C4-N5-O6-C7 -180°; N5-O6-C7-O8 178°; O6-C7-C9-C10 -178°,2.08
4,C1-C2-C3-C4 -111°; C2-C3-C4-N5 91°; C4-N5-O6-C7 179°; N5-O6-C7-O8 -179°; O6-C7-C9-C10 178°,2.58
5,C1-C2-C3-C4 10°; C2-C3-C4-N5 -88°; C4-N5-O6-C7 175°; N5-O6-C7-O8 -4°; O6-C7-C9-C10 161°,2.87

C=CC/C=N/OC(=O)CCC#N:

conformer,shape,relative energy (kJ/mol)
1,C1-C2-C3-C4 -115°; C2-C3-C4-N5 -115°; C4-N5-O6-C7 -177°; N5-O6-C7-O8 -179°; O6-C7-C9-C10 179°,0.00
2,C1-C2-C3-C4 -115°; C2-C3-C4-N5 -115°; C4-N5-O6-C7 -175°; N5-O6-C7-O8 1°; O6-C7-C9-C10 -179°,0.90
3,C1-C2-C3-C4 117°; C2-C3-C4-N5 118°; C4-N5-O6-C7 -172°; N5-O6-C7-O8 3°; O6-C7-C9-C10 -175°,1.07
4,C1-C2-C3-C4 14°; C2-C3-C4-N5 -117°; C4-N5-O6-C7 -180°; N5-O6-C7-O8 1°; O6-C7-C9-C10 -178°,2.33
5,C1-C2-C3-C4 -117°; C2-C3-C4-N5 123°; C4-N5-O6-C7 177°; N5-O6-C7-O8 -1°; O6-C7-C9-C10 179°,3.12

C=CC/C=N\OC(=O)CCC#N:

conformer,shape,relative energy (kJ/mol)
1,C1-C2-C3-C4 13°; C2-C3-C4-N5 -93°; C4-N5-O6-C7 180°; N5-O6-C7-O8 179°; O6-C7-C9-C10 180°,0.00
2,C1-C2-C3-C4 -113°; C2-C3-C4-N5 96°; C4-N5-O6-C7 -178°; N5-O6-C7-O8 -179°; O6-C7-C9-C10 180°,0.59
3,C1-C2-C3-C4 116°; C2-C3-C4-N5 92°; C4-N5-O6-C7 177°; N5-O6-C7-O8 0°; O6-C7-C9-C10 -179°,2.29
4,C1-C2-C3-C4 12°; C2-C3-C4-N5 -99°; C4-N5-O6-C7 -177°; N5-O6-C7-O8 -178°; O6-C7-C9-C10 174°,3.97
5,C1-C2-C3-C4 119°; C2-C3-C4-N5 -92°; C4-N5-O6-C7 179°; N5-O6-C7-O8 0°; O6-C7-C9-C10 179°,4.15

C=CC/C=N/OC(=O)CCC=C:

conformer,shape,relative energy (kJ/mol)
1,C1-C2-C3-C4 -116°; C2-C3-C4-N5 -116°; C4-N5-O6-C7 -175°; N5-O6-C7-O8 2°; O6-C7-C9-C10 -173°,0.00
2,C1-C2-C3-C4 -115°; C2-C3-C4-N5 -115°; C4-N5-O6-C7 -171°; N5-O6-C7-O8 4°; O6-C7-C9-C10 -140°,0.22
3,C1-C2-C3-C4 -116°; C2-C3-C4-N5 -115°; C4-N5-O6-C7 -167°; N5-O6-C7-O8 6°; O6-C7-C9-C10 -166°,0.30
4,C1-C2-C3-C4 -118°; C2-C3-C4-N5 -116°; C4-N5-O6-C7 -177°; N5-O6-C7-O8 -179°; O6-C7-C9-C10 178°,0.30
5,C1-C2-C3-C4 -14°; C2-C3-C4-N5 116°; C4-N5-O6-C7 179°; N5-O6-C7-O8 179°; O6-C7-C9-C10 -178°,1.00